**Calculated vibrations (isolated molecules, harmonic)**

**C=CCNC(=O)c1cccc(N(C)C)c1, C12H16N2O**

Vibrational wavenumbers, cm⁻¹: 21, 37, 55, 62, 95, 125, 134, 167, 173, 205, 256, 274, 292, 323, 360, 412, 434, 445, 477, 498, 525, 556, 587, 656, 688, 698, 752, 774, 806, 853, 885, 907, 930, 941, 976, 982, 998, 1016, 1029, 1072, 1086, 1122, 1134, 1154, 1167, 1173, 1195, 1209, 1268, 1278, 1308, 1315, 1339, 1356, 1377, 1386, 1450, 1460, 1473, 1478, 1489, 1497, 1504, 1519, 1532, 1540, 1550, 1625, 1655, 1693, 1728, 2984, 2990, 3065, 3088, 3094, 3123, 3135, 3141, 3144, 3166, 3184, 3200, 3223, 3233, 3236, 3642
Zero-point energy: 164.7 kcal/mol
Entropy at 298.15 K (vibrations below 60 cm^-1 counted as 60): 523.1 J/(mol K)
Rotational constants (GHz): 1.300, 0.266, 0.240

**CN(C)[C@H]1CC[C@@H](CCCc2cc3c(cn2)CCCC3)S1, C18H28N2S**

Vibrational wavenumbers, cm⁻¹: 10, 15, 20, 37, 78, 85, 111, 123, 144, 180, 194, 202, 227, 257, 267, 284, 289, 298, 312, 326, 359, 395, 399, 421, 433, 440, 446, 467, 485, 519, 566, 575, 583, 632, 716, 721, 738, 744, 763, 784, 798, 834, 849, 878, 886, 903, 912, 925, 934, 958, 965, 978, 992, 1006, 1028, 1047, 1070, 1076, 1082, 1087, 1106, 1108, 1113, 1119, 1154, 1158, 1161, 1182, 1183, 1190, 1212, 1216, 1230, 1250, 1255, 1260, 1274, 1280, 1288, 1296, 1314, 1321, 1326, 1328, 1343, 1346, 1365, 1370, 1378, 1382, 1385, 1393, 1403, 1409, 1436, 1441, 1469, 1478, 1483, 1484, 1486, 1489, 1490, 1495, 1497, 1501, 1506, 1506, 1514, 1523, 1527, 1609, 1649, 2966, 2974, 3018, 3019, 3020, 3026, 3031, 3032, 3033, 3040, 3048, 3052, 3064, 3073, 3075, 3076, 3083, 3085, 3087, 3088, 3089, 3095, 3099, 3107, 3121, 3131, 3140, 3167
Zero-point energy: 273.6 kcal/mol
Entropy at 298.15 K (vibrations below 60 cm^-1 counted as 60): 615.9 J/(mol K)
Rotational constants (GHz): 0.414, 0.144, 0.124

**Cn1nnc(CO)n1, C3H6N4O**

Vibrational wavenumbers, cm⁻¹: 32, 88, 153, 207, 293, 332, 375, 480, 674, 695, 747, 783, 1022, 1051, 1061, 1078, 1115, 1159, 1217, 1242, 1328, 1354, 1426, 1431, 1437, 1456, 1492, 1519, 1520, 1558, 3019, 3081, 3123, 3167, 3193, 3810
Zero-point energy: 68.2 kcal/mol
Entropy at 298.15 K (vibrations below 60 cm^-1 counted as 60): 364.4 J/(mol K)
Rotational constants (GHz): 6.955, 1.307, 1.135

**C[C@](CN)(c1ccsn1)c1ncnc2cnccc12, C13H13N5S**

Vibrational wavenumbers, cm⁻¹: 42, 49, 60, 101, 127, 166, 175, 191, 224, 227, 236, 277, 304, 308, 369, 378, 419, 432, 477, 485, 496, 520, 553, 564, 630, 643, 678, 710, 723, 740, 772, 825, 833, 839, 846, 851, 852, 874, 902, 908, 932, 955, 958, 982, 1001, 1032, 1060, 1083, 1087, 1112, 1143, 1145, 1176, 1217, 1228, 1252, 1277, 1311, 1317, 1368, 1379, 1388, 1397, 1408, 1415, 1423, 1426, 1470, 1480, 1499, 1502, 1512, 1541, 1594, 1610, 1648, 1656, 3049, 3054, 3111, 3131, 3145, 3179, 3191, 3191, 3219, 3223, 3250, 3520, 3613
Zero-point energy: 156.8 kcal/mol
Entropy at 298.15 K (vibrations below 60 cm^-1 counted as 60): 526.0 J/(mol K)
Rotational constants (GHz): 0.531, 0.311, 0.234

**CO[C@H]1CCC[C@H]2CC[C@H](O[C@H]3C[C@H](C)[C@H](NO)C3)CC[C@H]21, C18H33NO3**

Vibrational wavenumbers, cm⁻¹: 19, 25, 35, 63, 74, 88, 98, 126, 151, 156, 181, 192, 216, 229, 235, 243, 263, 280, 285, 299, 315, 325, 342, 358, 367, 400, 420, 433, 463, 469, 476, 485, 538, 540, 563, 581, 650, 672, 742, 752, 785, 809, 836, 848, 854, 872, 893, 902, 911, 916, 927, 937, 952, 956, 987, 990, 996, 1000, 1035, 1045, 1055, 1065, 1072, 1076, 1077, 1095, 1108, 1110, 1115, 1132, 1140, 1153, 1159, 1178, 1183, 1190, 1201, 1205, 1216, 1229, 1234, 1242, 1254, 1270, 1270, 1283, 1289, 1298, 1318, 1327, 1329, 1334, 1339, 1343, 1345, 1351, 1352, 1364, 1375, 1376, 1383, 1386, 1389, 1390, 1393, 1402, 1404, 1414, 1414, 1418, 1434, 1469, 1478, 1480, 1487, 1489, 1492, 1495, 1496, 1498, 1501, 1503, 1506, 1508, 1508, 1519, 2940, 2970, 2990, 2995, 3009, 3015, 3021, 3022, 3024, 3031, 3036, 3037, 3038, 3039, 3042, 3053, 3056, 3059, 3061, 3065, 3067, 3074, 3080, 3083, 3084, 3095, 3109, 3112, 3115, 3120, 3132, 3471, 3836
Zero-point energy: 315.1 kcal/mol
Entropy at 298.15 K (vibrations below 60 cm^-1 counted as 60): 641.1 J/(mol K)
Rotational constants (GHz): 0.679, 0.106, 0.099

**CO[C@H]1CCC[C@H]2CC[C@H](O[C@H]3C[C@@H](C)[C@@H](NO)C3)CC[C@H]21, C18H33NO3**

Vibrational wavenumbers, cm⁻¹: 12, 25, 38, 56, 81, 94, 108, 124, 143, 149, 167, 205, 210, 223, 242, 253, 264, 279, 283, 295, 307, 319, 334, 347, 356, 368, 408, 442, 450, 460, 475, 534, 544, 556, 572, 610, 630, 649, 727, 750, 795, 812, 822, 837, 851, 858, 889, 899, 910, 927, 932, 938, 957, 979, 999, 1004, 1006, 1014, 1020, 1034, 1042, 1059, 1062, 1078, 1090, 1092, 1109, 1111, 1124, 1127, 1131, 1148, 1163, 1179, 1181, 1186, 1198, 1209, 1217, 1222, 1237, 1242, 1250, 1264, 1278, 1281, 1285, 1287, 1316, 1322, 1333, 1335, 1338, 1345, 1346, 1350, 1361, 1366, 1372, 1379, 1381, 1392, 1392, 1395, 1402, 1404, 1409, 1416, 1424, 1428, 1429, 1478, 1478, 1485, 1488, 1490, 1492, 1494, 1497, 1500, 1501, 1506, 1508, 1509, 1511, 1520, 2942, 2966, 2985, 2987, 2993, 3009, 3012, 3021, 3025, 3028, 3030, 3037, 3039, 3040, 3042, 3051, 3055, 3062, 3069, 3069, 3071, 3076, 3082, 3088, 3095, 3102, 3111, 3114, 3128, 3129, 3133, 3473, 3834
Zero-point energy: 315.1 kcal/mol
Entropy at 298.15 K (vibrations below 60 cm^-1 counted as 60): 641.5 J/(mol K)
Rotational constants (GHz): 0.647, 0.112, 0.104